# Computed tautomeric equilibria (gas phase, 298.15 K, ±0.4 kcal/mol)

tautomer A: tautomer B; ΔH (A to B) (kcal/mol); ΔG (A to B) (kcal/mol); B at equilibrium (%)
COC(=O)CC#N: COC(O)=CC#N; 16.2; 17.0; <1
NCNC(=O)C(N)F: NCN=C(O)C(N)F; 12.1; 12.6; <1
NCNC(=O)C(N)F: NCNC(O)=C(N)F; 29.3; 29.5; <1
NCNC(=O)C(N)F: N=C(F)C(O)NCN; 19.1; 19.7; <1
CNc1ccccn1: CN=c1cccc[nH]1; 14.0; 14.0; <1
O=CCC([SiH3])CC1CC1: OC=CC([SiH3])CC1CC1; 7.4; 6.9; <1